**Enthalpies of homolysis, calculated (gas phase, 298.15 K, ±0.5 kcal/mol)**

Cn1ccc(B(O)O)n1:

bond: radicals formed | enthalpy of homolysis (kcal/mol)
- B-O: Cn1ccc([B]O)n1 + hydroxyl radical, [OH] | 151.5
- C-B: Cn1cc[c]n1 + O[B]O | 126.4
- C-H: Cn1c[c]c(B(O)O)n1 + hydrogen atom, [H] | 120.7
- C-H: Cn1[c]cc(B(O)O)n1 + hydrogen atom, [H] | 119.2
- O-H: Cn1ccc(B([O])O)n1 + hydrogen atom, [H] | 117.1
- C-N: methyl radical, [CH3] + OB(O)C1=N[N]C=C1 | 95.0
- C-H: [CH2]n1ccc(B(O)O)n1 + hydrogen atom, [H] | 94.1

Cn1ccc(C(=O)O)n1:

- C-H: Cn1c[c]c(C(=O)O)n1 + hydrogen atom, [H] | 122.6
- C-H: Cn1[c]cc(C(=O)O)n1 + hydrogen atom, [H] | 120.0
- C-C: Cn1cc[c]n1 + O=[C]O | 111.2
- O-H: Cn1ccc(C([O])=O)n1 + hydrogen atom, [H] | 110.4
- C-O: Cn1ccc([C]=O)n1 + hydroxyl radical, [OH] | 109.5
- C-N: methyl radical, [CH3] + O=C(O)C1=N[N]C=C1 | 97.9
- C-H: [CH2]n1ccc(C(=O)O)n1 + hydrogen atom, [H] | 94.8

Cn1ccc(O)n1:

- C-H: Cn1c[c]c(O)n1 + hydrogen atom, [H] | 121.9
- C-H: Cn1[c]cc(O)n1 + hydrogen atom, [H] | 119.1
- C-O: Cn1cc[c]n1 + hydroxyl radical, [OH] | 117.2
- C-H: [CH2]n1ccc(O)n1 + hydrogen atom, [H] | 93.3
- O-H: Cn1ccc([O])n1 + hydrogen atom, [H] | 86.6
- C-N: methyl radical, [CH3] + OC1=N[N]C=C1 | 84.7

Cn1cccc1CCO:

- C-H: Cn1[c]ccc1CCO + hydrogen atom, [H] | 119.6
- C-H: Cn1c[c]cc1CCO + hydrogen atom, [H] | 119.4
- C-H: Cn1cc[c]c1CCO + hydrogen atom, [H] | 119.2
- C-C: Cn1[c]ccc1 + [CH2]CO | 112.0
- O-H: Cn1cccc1CC[O] + hydrogen atom, [H] | 106.1
- C-O: [CH2]Cc1cccn1C + hydroxyl radical, [OH] | 95.7
- C-H: Cn1cccc1C[CH]O + hydrogen atom, [H] | 94.0
- C-H: [CH2]n1cccc1CCO + hydrogen atom, [H] | 93.2
- C-H: Cn1cccc1[CH]CO + hydrogen atom, [H] | 87.7
- C-N: methyl radical, [CH3] + OCCC1=CC=C[N]1 | 76.8
- C-C: [CH2]c1cccn1C + [CH2]O | 72.5